**Proton affinities of CC#CC=CC(=O)OC (calculated, gas phase, 298.15 K, machine-learned potential, ±2 kJ/mol)**

{"ion_formed": "CC#CC=CC(=[OH+])OC", "atom": "O", "proton_affinity_kj_per_mol": 853.0}
{"ion_formed": "CC#CC=CC(=O)[OH+]C", "atom": "O", "proton_affinity_kj_per_mol": 766.3}